**Computed proton affinities (isolated molecules, 298.15 K, from a machine-learned potential, ±0.02 eV)**

O=Cc1cnc(O)cn1:

ion formed,atom,proton affinity (eV)
O=Cc1cnc(O)c[nH+]1,N,9.001
O=Cc1c[nH+]c(O)cn1,N,8.725
Oc1cnc(C=[OH+])cn1,O,8.667
O=Cc1cnc([OH2+])cn1,O,7.005

CCC1CCCC1C#N:

ion formed,atom,proton affinity (eV)
CCC1CCCC1C#[NH+],N,8.531

CC=CC(O)C(C)(C)C:

ion formed,atom,proton affinity (eV)
CC=CC([OH2+])C(C)(C)C,O,8.590

O=C(O)C(CCl)c1cccs1:

ion formed,atom,proton affinity (eV)
OC(=[OH+])C(CCl)c1cccs1,O,8.518

COC(=O)c1cccc(C)c1:

ion formed,atom,proton affinity (eV)
COC(=[OH+])c1cccc(C)c1,O,8.858

NCc1ncno1:

ion formed,atom,proton affinity (eV)
NCc1[nH+]cno1,N,9.042
NCc1nc[nH+]o1,N,8.471

BrN1CCN(Cc2ccccc2)CC1:

ion formed,atom,proton affinity (eV)
BrN1CC[NH+](Cc2ccccc2)CC1,N,9.905
Br[NH+]1CCN(Cc2ccccc2)CC1,N,9.431

CC(=O)c1c(N)cc(SCNN)c(S(C)(=O)=O)c1CF:

ion formed,atom,proton affinity (eV)
CC(=O)c1c(N)cc(SC[NH2+]N)c(S(C)(=O)=O)c1CF,N,9.929
CC(=O)c1c(N)cc(SCN[NH3+])c(S(C)(=O)=O)c1CF,N,9.891
CC(=O)c1c(N)cc([SH+]CNN)c(S(C)(=O)=O)c1CF,S,9.130
CC(=O)c1c([NH3+])cc(SCNN)c(S(C)(=O)=O)c1CF,N,9.078
CC(=[OH+])c1c(N)cc(SCNN)c(S(C)(=O)=O)c1CF,O,8.986
CC(=O)c1c(N)cc(SCNN)c(S(C)(=O)=[OH+])c1CF,O,8.773